**Calculated proton affinities (gas phase, 298.15 K, ±0.5 kcal/mol)**

C=CC(=O)OCc1ccncc1

ion formed: atom; proton affinity (kcal/mol)
- C=CC(=O)OCc1cc[nH+]cc1: N; 226.6
- C=CC(=[OH+])OCc1ccncc1: O; 197.4
- C=CC(=O)[OH+]Cc1ccncc1: O; 179.2

C=CC=CC(=O)OCC(F)F

- C=CC=CC(=[OH+])OCC(F)F: O; 199.9

C=CCC=CC(=O)OC

- C=CCC=CC(=[OH+])OC: O; 204.8
- C=CCC=CC(=O)[OH+]C: O; 183.8

C=CCC=CC(=O)OCSC

- C=CCC=CC(=[OH+])OCSC: O; 207.5
- C=CCC=CC(=O)OC[SH+]C: S; 199.6
- C=CCC=CC(=O)[OH+]CSC: O; 187.8

C=CCCOC(=O)C=C

- C=CCCOC(=[OH+])C=C: O; 202.5
- C=CCC[OH+]C(=O)C=C: O; 185.4

C=CCCOC(=O)C=CCc1ccccc1

- C=CCCOC(=[OH+])C=CCc1ccccc1: O; 210.2
- C=CCC[OH+]C(=O)C=CCc1ccccc1: O; 190.8

C=CCCOC(=O)C=CP(C)C

- C=CCCOC(=O)C=C[PH+](C)C: P; 232.4
- C=CCCOC(=[OH+])C=CP(C)C: O; 209.4
- C=CCC[OH+]C(=O)C=CP(C)C: O; 192.0

C=CCOC(=O)C=C

- C=CCOC(=[OH+])C=C: O; 201.3
- C=CC[OH+]C(=O)C=C: O; 182.1

C=CCOC(=O)C=CC1CC1

- C=CCOC(=[OH+])C=CC1CC1: O; 210.0
- C=CC[OH+]C(=O)C=CC1CC1: O; 190.4

C=CCOC(=O)C=Cc1ccc(OC)cc1

- C=CCOC(=[OH+])C=Cc1ccc(OC)cc1: O; 214.6
- C=CCOC(=O)C=Cc1ccc([OH+]C)cc1: O; 185.4

CC#CCOC(=O)C=CCC(C)=O

- CC#CCOC(=[OH+])C=CCC(C)=O: O; 209.5

CC#CCOC(=O)C=CCl

- CC#CCOC(=[OH+])C=CCl: O; 201.3
- CC#CC[OH+]C(=O)C=CCl: O; 182.0